Computed geometry (gas phase, Å, at the energy minimum)

20
C7H9NO3
H -0.5223 1.6107 -0.9430
C 0.4844 -0.0481 0.0208
C 3.0375 0.3640 -0.0471
C -0.7119 0.5634 -0.7096
O 2.3036 1.5512 -0.4029
H 0.9132 1.3187 1.3036
N -1.9148 -2.8616 -0.7898
O -2.6883 1.4633 0.2792
H 3.0813 0.1640 1.0144
C -2.1142 -1.9760 -0.0737
O 0.5531 0.4245 1.3509
H 0.3759 -1.1315 0.0833
H 3.9477 0.2164 -0.6114
H -3.3660 -0.7736 1.1131
C 1.7540 0.2717 -0.7298
C -2.3292 -0.8207 0.7915
H 1.7422 0.0479 -1.7909
H -1.6910 -0.9139 1.6726
H -0.8803 0.0234 -1.6454
C -1.9749 0.5062 0.1143

Structure: N#CCC(=O)C[C@H](O)[C@@H]1CO1

35
C15H16N2O2
H 0.3422 5.4304 1.5651
H -0.9750 -0.6622 -1.8666
C 1.1634 2.3741 0.8869
H -2.6636 3.2660 -1.4711
C 0.2598 4.4547 1.1049
C 2.4146 -4.1299 2.0308
C -1.9129 2.5318 -1.2227
H -4.5225 1.1589 -3.6844
H -1.5229 4.9260 0.0337
C -0.7786 4.1734 0.2558
N 1.2394 3.5721 1.4280
C 1.8309 -2.4378 0.4858
C 0.1379 1.9636 0.0050
H -0.2507 -1.7228 0.3137
H 2.7762 -2.1317 0.0327
H 3.4693 -4.2269 1.7740
H 2.2454 -4.5997 2.9971
C -0.9353 0.3155 -1.4074
C 0.0767 0.6492 -0.5469
C -3.8821 1.7029 -2.9989
H 2.7099 -1.9779 2.4292
N 1.1110 -0.2551 -0.2396
O -2.8659 0.7968 -2.6112
H 1.0321 -2.5350 2.4914
O 1.4216 -3.6931 -0.0575
H 1.9749 -5.5980 0.4572
C 0.7900 -1.4165 0.1624
H 0.5526 -4.9744 1.3129
C 1.5452 -4.7189 0.9328
C -0.8705 2.8919 -0.3320
H 1.9482 1.6718 1.1369
H -4.4632 2.0308 -2.1357
C -1.9330 1.2634 -1.7476
C 1.9926 -2.6654 1.9884
H -3.4577 2.5721 -3.5032

Structure: COc1cc(/N=C/[C@H]2CCCO2)c2cnccc2c1

35
C15H16N2O2
C -0.5348 0.5314 -2.6489
C 0.1834 -1.1437 2.5552
H 0.9535 -0.2245 -4.7342
H 1.3301 -2.9311 2.1605
H -0.4260 -1.4937 0.5019
C 0.2689 2.1421 1.1596
H -0.5566 -4.3694 2.6162
H 3.0818 3.6484 0.6248
H 1.3009 1.4758 -3.2559
O -1.4448 -2.6973 1.8328
H 0.9734 -0.4987 2.1782
C 2.2050 3.0610 0.3881
C -1.9817 -0.4106 1.4929
C 2.0131 2.5793 -0.8803
C 0.6029 1.2785 -2.4570
C 0.8643 1.8080 -1.1704
C -0.0402 0.1813 -4.9291
C -1.4369 0.2819 -1.5863
H 0.0398 1.2437 -5.1636
H -0.4234 1.9949 1.9795
C -0.6716 -3.3169 2.8659
H -1.2089 -3.2366 3.8145
O -0.9006 -0.0306 -3.8248
C -0.0300 1.5747 -0.1006
H 1.1227 -2.6116 3.8887
H -0.4910 -0.3440 -5.7637
H -2.7256 -0.5389 2.2776
H -2.3211 -0.3075 -1.7829
C -1.1912 0.7785 -0.3347
H 2.7363 2.7859 -1.6577
H -0.2723 -0.6604 3.4223
N -2.1218 0.5767 0.7050
C -0.8810 -1.4318 1.4936
C 0.6408 -2.5533 2.9154
N 1.3427 2.8584 1.4175

Structure: COc1cc(/N=C\[C@H]2CCCO2)c2cnccc2c1